Calculated conformers (isolated molecules, atoms numbered as in the SMILES, hydrogens last, ±0.1 kcal/mol)

**CC(=O)NBCc1ccccc1**

conformer	shape	relative energy (kcal/mol)
1	C1-C2-N4-B5 -1°; C2-N4-B5-C6 -179°; N4-B5-C6-C7 -4°; B5-C6-C7-C8 -98°	0.00
2	C1-C2-N4-B5 -1°; C2-N4-B5-C6 177°; N4-B5-C6-C7 -111°; B5-C6-C7-C8 94°	1.70
3	C1-C2-N4-B5 -179°; C2-N4-B5-C6 -2°; N4-B5-C6-C7 -94°; B5-C6-C7-C8 -83°	3.74
4	C1-C2-N4-B5 -179°; C2-N4-B5-C6 0°; N4-B5-C6-C7 -179°; B5-C6-C7-C8 -90°	4.43

**C=Cc1ccnc(Cc2ccccc2)c1**

conformer	shape	relative energy (kcal/mol)
1	C1-C2-C3-C4 -4°; N6-C7-C8-C9 -104°; C7-C8-C9-C10 -117°	0.00
2	C1-C2-C3-C4 6°; N6-C7-C8-C9 -114°; C7-C8-C9-C10 -117°	0.07
3	C1-C2-C3-C4 -3°; N6-C7-C8-C9 -120°; C7-C8-C9-C10 59°	0.09
4	C1-C2-C3-C4 -176°; N6-C7-C8-C9 -82°; C7-C8-C9-C10 -104°	0.12
5	C1-C2-C3-C4 164°; N6-C7-C8-C9 -103°; C7-C8-C9-C10 -104°	0.18

**C=CC[C@](O)(C#N)CC(=C)C**

conformer	shape	relative energy (kcal/mol)
1	C1-C2-C3-C4 -121°; C2-C3-C4-O5 -61°; C3-C4-O5-H17 166°; C3-C4-C8-C9 -175°; C4-C8-C9-C10 89°	0.00
2	C1-C2-C3-C4 119°; C2-C3-C4-O5 58°; C3-C4-O5-H17 166°; C3-C4-C8-C9 -174°; C4-C8-C9-C10 88°	0.25
3	C1-C2-C3-C4 -106°; C2-C3-C4-O5 58°; C3-C4-O5-H17 -46°; C3-C4-C8-C9 52°; C4-C8-C9-C10 -111°	0.46
4	C1-C2-C3-C4 -105°; C2-C3-C4-O5 59°; C3-C4-O5-H17 -46°; C3-C4-C8-C9 179°; C4-C8-C9-C10 -96°	0.55
5	C1-C2-C3-C4 -105°; C2-C3-C4-O5 59°; C3-C4-O5-H17 -42°; C3-C4-C8-C9 -51°; C4-C8-C9-C10 -80°	1.56